Bonds broken and formed, calculated (isolated molecules, 298.15 K, bond dissociation enthalpies in kJ/mol, ±3 kJ/mol)

COCC(Cc1ccccc1)C(=O)NCCl + Cl → ClCc1ccccc1 + COCCC(=O)NCCl
Broken: C-C in COCC(Cc1ccccc1)C(=O)NCCl 314, Cl-H in Cl 431
Formed: C-Cl in ClCc1ccccc1 300, C-H in COCCC(=O)NCCl 407
ΔH = 745 - 707 = 38 kJ/mol